**Enthalpies of isomers, calculated (isolated molecules, 298.15 K, machine-learned potential, ±2 kJ/mol)**

C10H20N2O

isomer: relative enthalpy (kJ/mol)
CC(C)(C)[C@@H]1C[C@H](C(N)=O)CCN1: 0
CC(=O)N(C(C)C)[C@@H]1CCCCN1: 39
CC(C)N1CCC[C@@H](C(N)=O)CC1: 53
CCO[C@@]12CCCC[C@H]1NCNC2: 102
OCC[C@@H]1CCC[C@H]2NCNC[C@@H]12: 104
CN(C)[C@@H]1CC[C@H]2CCNC[C@@H]2O1: 125
CN(C1CCCCC1)[C@@H]1CNCO1: 145
CN(C)[C@@]12CNCC[C@@H]1CCCO2: 158
CCO/C=C(/NC)[C@@H]1CCCCN1: 188
CC(C)(C)O/N=C\[C@@H]1CCCNC1: 228
C/C(=N\O)[C@@]1(C(C)(C)C)CCNC1: 237

C10H14F3N

N#C[C@@H]1CCCCCC[C@H]1C(F)(F)F: 0
C=CN1C[C@@H]2CCC[C@@H]2[C@H]1C(F)(F)F: 24
C=C[C@@H](N/C=C/C(F)(F)F)C1CCC1: 157
C=C[C@@H](N/C=C/C1CCC1)C(F)(F)F: 175